**Calculated geometry (isolated molecules, Å, at the energy minimum)**

44
C13H21N3O4S3
H 4.3138 -4.2061 3.6195
C -1.7052 -0.7086 -2.5160
H -3.6700 2.5785 -3.5744
H -1.7873 4.3963 -4.5787
H 1.4461 -1.2927 -0.9343
S 4.3758 -4.1802 2.2835
N 1.2188 -1.6266 -0.0054
H 1.1090 -0.9272 4.4135
H 3.6569 -2.3714 0.9962
C 1.5327 -1.1510 2.3686
C 1.5540 -0.5757 0.9628
H -1.4109 -0.2356 -3.4487
H -1.5145 2.6520 -4.6819
C 2.1510 -2.5160 2.5333
H 0.9259 1.1030 -0.2071
C -2.0345 3.4404 -4.1269
S -0.3780 3.9134 -0.6720
H -2.1594 -1.0514 -0.1575
C -1.1052 -0.7700 -0.2347
H -1.6184 -1.7928 -2.6241
C -0.7833 0.2917 0.8045
S -1.8901 1.6910 0.7599
H 0.9065 1.4356 1.5236
N -0.6405 4.2559 -2.2552
N -2.0718 2.4831 -1.8614
C -0.1961 -1.9737 0.0160
H -1.0396 -0.1038 1.7936
H -2.7406 -0.4466 -2.2899
H -0.4405 -2.4149 0.9858
H -0.3779 -2.7324 -0.7449
C -1.5511 3.4194 -2.7084
H 2.5897 -0.2924 0.7542
H 0.6056 0.4915 3.3562
O -0.8372 -0.2168 -1.5120
C 0.6901 0.6798 0.7705
H 4.1985 -1.8001 2.5760
H 2.0980 -2.8028 3.5846
O -1.5078 2.5487 1.8449
C 3.6020 -2.5567 2.0680
H 1.5938 -3.2568 1.9591
C -1.5049 2.6345 -0.6964
O -3.2251 1.2032 0.6247
C 1.0538 -0.4897 3.4260
O -3.4322 3.2737 -4.1951
SMILES: C=C(CCS)[C@@H]1C[C@@H](S(=O)(=O)c2nc(CO)ns2)[C@@H](OC)CN1

44
C13H21N3O4S3
C 1.5845 -1.1062 0.6936
C -0.8225 1.5436 -4.1134
O -2.5903 -0.0862 -4.0435
H 0.6733 -1.6311 0.3950
O -0.2741 3.5338 -0.2329
H 2.6519 0.6649 0.0537
O 1.6411 -0.1549 -1.5479
H 1.4175 1.9218 1.9355
H -0.2455 -2.6678 2.4203
C 0.2920 2.2288 -2.3977
N -0.8425 1.6953 -2.7536
H 2.4017 -0.4407 2.4374
H -1.5605 -3.9546 5.0577
H -1.7430 0.5752 -5.7613
C 0.4334 0.0955 2.4620
O 2.1011 3.0227 -0.7728
S 0.7204 2.6336 -0.7277
H -0.3794 0.6532 -0.2005
C 0.5589 1.0863 0.1529
C -2.2420 -2.6507 3.1953
H 3.5954 0.3458 -2.0120
H -2.6430 0.2078 -3.1300
H -0.3294 2.0573 1.8710
C -2.0004 -0.0861 1.8723
H -2.8980 -2.0345 3.8072
S 1.3310 2.5370 -3.7095
C -2.0302 0.9688 -4.7908
H -0.3772 -1.9370 3.9825
H 2.7293 -0.7046 -3.1572
H -2.7338 -2.8020 2.2345
C 1.7089 0.1498 -0.1699
N 1.5212 -0.8248 2.1196
H 0.5798 0.3568 3.5145
C -0.8797 -2.0071 3.0130
C 2.8980 -0.4907 -2.1060
H 3.3285 -1.3737 -1.6290
H -2.9469 -0.6058 1.8829
C 0.5038 1.3940 1.6504
N 0.2401 1.9352 -4.7821
C -0.8978 -0.6346 2.3890
H -2.0047 0.9011 1.4339
S -2.1399 -4.3150 3.9070
H -2.7550 1.7742 -4.9471
H 2.4238 -1.7742 0.5039
SMILES: C=C(CCS)[C@@H]1C[C@@H](S(=O)(=O)c2nc(CO)ns2)[C@H](OC)CN1

44
C13H21N3O4S3
C 3.0180 2.3086 0.8381
H 4.5616 2.1237 -0.5882
H -3.1388 -0.8980 1.1646
C -0.1525 -1.9129 -2.9259
H 0.4737 -0.0420 -0.2983
H 0.4900 -4.2129 -1.7147
H 0.5685 -1.0897 -2.9327
H -1.8279 -0.5700 -3.2818
H -1.0770 -1.1952 -4.7346
H 5.0147 2.6981 1.9512
O -1.4868 3.4177 1.1359
N 1.8901 2.0454 0.1134
C 4.3399 1.7496 0.4147
C -2.1177 -0.9481 1.5516
H -2.1985 1.1365 2.1665
C -1.3745 -1.4585 -3.7221
H -0.7772 1.4991 3.9176
S -2.7232 -2.6691 -3.7832
H -0.8336 -0.2737 4.0684
C 0.8960 2.6468 0.7032
O 5.3732 2.0802 1.3060
H 4.2469 0.6639 0.3450
H 0.3203 -2.7449 -3.4497
C -1.1957 -1.3651 -0.6428
H -2.3615 1.1068 -0.2533
H -0.4246 -1.9683 1.1295
S 1.3574 3.5204 2.0940
C -0.0434 -3.5341 -1.0635
S -0.7861 2.6629 0.1365
H -2.2114 -1.2792 -1.0525
H -1.9820 -3.6997 -4.2059
H -0.2639 -3.8657 -0.0606
C -1.5358 0.4652 1.6113
H -2.1753 -1.3595 2.5593
O -0.7815 3.0759 -1.2313
C -0.2965 0.5642 3.6184
H -0.4958 0.4297 -1.6905
C -0.5454 0.0295 -0.6789
N 2.9265 3.0707 1.9053
C -1.3666 0.9753 0.1898
C -0.4388 -2.3413 -1.5107
O -0.2483 0.4582 2.2079
H 0.7304 0.5568 3.9720
N -1.3469 -1.8571 0.7210
SMILES: C=C(CCS)[C@@H]1C[C@H](S(=O)(=O)c2nc(CO)ns2)[C@H](OC)CN1

28
C8H16BrFN2
C -0.8610 -0.1964 1.2887
C 1.6133 0.5573 -0.0379
C 0.3547 0.2016 -0.8131
H -1.4757 0.6909 1.1317
H 0.9069 -0.7568 2.3432
H 2.1571 1.3295 1.8922
N 0.3520 2.3659 -1.7834
H -1.2136 1.0800 -1.6883
C -1.8618 -1.0781 -0.8170
H 0.0325 0.5942 3.0496
C 1.2458 1.1250 1.3307
N -0.4034 1.3468 -1.1451
H 0.4883 2.1301 -2.7628
H -2.4023 -1.8780 -0.3154
C -0.5424 -0.8289 -0.0832
H -0.4356 -2.7789 0.8005
H 2.2200 -0.3390 0.0719
H -2.5122 -0.2025 -0.8110
H 2.1861 1.2778 -0.6133
F -1.6456 -1.0950 2.0147
Br 1.0357 -0.6528 -2.5724
H -0.1821 3.2205 -1.7220
C 0.3589 0.1568 2.1063
H 0.2201 -2.7022 -0.8390
H 1.1582 -2.0847 0.5137
C 0.1529 -2.1774 0.1106
H -1.6748 -1.3820 -1.8465
H 0.7278 2.0760 1.1968
SMILES: CC1(C)[C@@H](F)CCC[C@]1(Br)NN

19
C9H8ClN
H -0.2300 -3.2765 1.9728
H 1.4510 0.6169 1.3732
C -1.1770 -0.8461 -0.1874
H -1.9237 -2.8111 0.2276
H 0.2071 0.3586 -2.4853
C -0.2276 -2.3285 1.4546
C -0.2191 1.4171 -0.6646
C 0.7222 -0.1388 1.1111
H 1.4565 -1.5575 2.5385
N 0.7632 3.3958 0.7470
C 0.7201 -1.3626 1.7722
H -1.9216 -0.6416 -0.9466
Cl 0.4726 2.6268 -3.0237
H -1.2414 1.6743 -0.9457
C -1.1788 -2.0679 0.4737
C 0.5931 1.2180 -1.9461
C 0.3175 2.5353 0.1171
H 1.6434 1.0634 -1.7162
C -0.2274 0.1244 0.1277
SMILES: N#C[C@@H](CCl)c1ccccc1